## Geometry (calculated, isolated molecules, Å, at the energy minimum)

### Cc1cc2ncccc2c(Br)c1NB(O)O, C10H10BBrN2O2

26
Cc1cc2ncccc2c(Br)c1NB(O)O
H -3.22 0.16 -1.03
N -0.87 0.48 2.12
C 0.68 0.04 -1.78
H -3.07 -0.75 0.48
Br 2.17 0.81 2.04
H 4.39 0.37 -2.58
C 1.57 0.33 -0.71
H -1.38 -1.97 1.51
C 2.94 0.45 -1.02
B -1.54 -0.55 2.85
H -1.35 -0.22 -2.38
C -2.72 0.12 -0.06
C -0.70 -0.05 -1.53
C 3.35 0.28 -2.31
O -1.79 -1.80 2.36
H 2.70 -0.13 -4.34
C -1.23 0.11 -0.27
C -0.34 0.34 0.83
N 1.10 -0.11 -3.07
O -1.95 -0.24 4.12
H 3.65 0.66 -0.23
C 1.01 0.46 0.58
H -0.45 1.21 2.67
H -2.34 -1.00 4.56
C 2.39 0.00 -3.31
H -3.01 1.00 0.52

Rotational constants (GHz): 0.596, 0.328, 0.224

### CN(C)[C@]1(Cl)CC[C@@H](O)c2c(P(C)C)cc([N+](=O)[O-])cc21, C14H20ClN2O3P

41
CN(C)[C@]1(Cl)CC[C@@H](O)c2c(P(C)C)cc([N+](=O)[O-])cc21
H -1.21 -4.67 -0.30
C 2.44 1.08 0.93
H 2.77 -0.54 -0.45
H -3.37 -2.46 2.36
H -3.15 -4.12 1.79
H -3.67 -2.87 0.65
N -3.57 1.76 -0.16
H -1.12 2.74 -0.30
C 2.56 -0.40 0.61
C 1.41 1.68 -0.02
C -1.10 -3.59 -0.43
H 3.34 2.04 -2.71
H 2.08 1.21 1.95
H 1.27 -2.10 0.52
H 0.69 3.22 -2.22
C 1.28 -1.11 0.99
H 3.28 3.16 -1.35
O 1.30 -1.26 2.40
O -3.48 2.93 -0.53
H 3.38 1.61 0.85
H -3.37 -0.77 0.51
H 1.28 1.98 -3.35
H -0.12 -3.40 -0.86
H -0.08 1.62 -2.29
N 1.81 1.62 -1.38
C 0.06 1.00 0.19
O -4.62 1.17 0.01
C -3.04 -3.07 1.52
H -1.86 -3.24 -1.13
H 3.90 1.52 -1.13
H 3.37 -0.86 1.19
C -1.12 1.69 -0.04
C -2.40 -0.31 0.43
C -2.32 1.03 0.09
Cl 1.24 3.47 0.55
P -1.26 -2.77 1.20
C 0.02 -0.35 0.57
C 0.87 2.15 -2.35
C 3.16 2.12 -1.64
H 0.60 -1.88 2.63
C -1.22 -1.01 0.68

Rotational constants (GHz): 0.324, 0.229, 0.157

### CC(=O)NC(=O)[C@H]1CC[C@H](CC(F)F)N1, C9H14F2N2O2

29
CC(=O)NC(=O)[C@H]1CC[C@H](CC(F)F)N1
N 0.81 -0.77 0.25
H 3.25 1.17 -1.15
O -2.69 -0.93 -0.60
H 1.50 -1.50 0.42
H -4.29 -0.46 1.31
C 1.39 0.18 -0.72
N -1.57 -0.02 1.19
H -4.60 1.10 2.14
C 2.89 1.35 0.92
C -2.56 0.63 1.93
H 2.02 -1.26 -2.18
O -2.23 1.21 2.94
H 3.42 -0.34 -0.24
H 1.30 0.17 -2.91
C 2.81 0.56 -0.36
H 2.45 0.85 1.79
C 1.23 -0.51 -2.07
C -1.67 -0.74 0.03
H -0.42 -2.41 -0.16
F 4.19 1.63 1.21
H -4.04 1.03 0.45
H -0.20 -2.12 -2.49
H -0.93 -0.54 -2.36
C -3.97 0.57 1.43
H -0.63 0.05 1.56
C -0.14 -1.18 -1.96
H 0.76 1.08 -0.71
F 2.26 2.54 0.77
C -0.35 -1.36 -0.43

Rotational constants (GHz): 0.794, 0.351, 0.261